## Tautomeric equilibria (calculated, isolated molecules, 298.15 K, machine-learned potential, ±2 kJ/mol)

tautomer A	tautomer B	ΔH (A to B) (kJ/mol)	ΔG (A to B) (kJ/mol)
C=C(O)C1CCCC(OO)C1	CC(=O)C1CCCC(OO)C1	-50	-52
CC(O)=C1CCCC(OO)C1	CC(=O)C1CCCC(OO)C1	-48	-48
C=C(O)C1CCCC(P(=O)(O)O)C1	CC(=O)C1CCCC(P(=O)(O)O)C1	-49	-51
CC(O)=C1CCCC(P(=O)(O)O)C1	CC(=O)C1CCCC(P(=O)(O)O)C1	-47	-46
C=C(O)C1CCCC(S)C1	CC(=O)C1CCCC(S)C1	-47	-49
CC(O)=C1CCCC(S)C1	CC(=O)C1CCCC(S)C1	-46	-48
C=C(O)NC1CCCC(C#N)C1	CC(=O)NC1CCCC(C#N)C1	-105	-106
CC(O)=NC1CCCC(C#N)C1	CC(=O)NC1CCCC(C#N)C1	-51	-51
C=C(O)NC1CCCC(C(C)=O)C1	CC(=O)NC1CCCC(C(C)=O)C1	-107	-113
C=C(O)NC1CCCC(=C(C)O)C1	CC(=O)NC1CCCC(C(C)=O)C1	-149	-154
CC(=O)NC1CCCC(=C(C)O)C1	CC(=O)NC1CCCC(C(C)=O)C1	-40	-47
CC(=O)C1CCCC(N=C(C)O)C1	CC(=O)NC1CCCC(C(C)=O)C1	-50	-59
C=C(O)NC1CCCC(C(C)C)C1	CC(=O)NC1CCCC(C(C)C)C1	-112	-116
CC(O)=NC1CCCC(C(C)C)C1	CC(=O)NC1CCCC(C(C)C)C1	-61	-64